## Reaction enthalpies from bond strengths, calculated (gas phase, 298.15 K, bond dissociation enthalpies in kJ/mol, machine-learned potential, ±2 kJ/mol)

CCc1cnc(C(=O)O)cn1 + S (hydrogen sulfide) -> CCS + O=C(O)c1cnccn1: ΔH 38 kJ/mol
  broken: C-C in CCc1cnc(C(=O)O)cn1 423, S-H in S (hydrogen sulfide) 380
  formed: C-S in CCS 311, C-H in O=C(O)c1cnccn1 454

CCc1cnc(C(C)C)cn1 + Br (hydrogen bromide) -> CC(C)c1cnc(C(C)Br)cn1 + [H][H] (hydrogen): ΔH 53 kJ/mol
  broken: C-H in CCc1cnc(C(C)C)cn1 364, Br-H in Br (hydrogen bromide) 365
  formed: C-Br in CC(C)c1cnc(C(C)Br)cn1 241, H-H in [H][H] (hydrogen) 435